Distorted molecules: calculated positions (bohr) and forces (hartree/bohr, ±0.00018); atoms in the order of the SMILES, hydrogens last

## COC(CCC#N)(OC)c1ccc([N+](=O)[O-])cc1

Energy above the relaxed shape: 0.0910 hartree

atom x y z Fx Fy Fz
C1 0.766 -3.525 4.010 0.0056 -0.0361 0.0683
O2 1.421 -0.977 3.800 0.0035 -0.0118 -0.0036
C3 -0.059 0.299 2.090 -0.0277 0.0142 -0.0195
C4 1.183 2.802 1.913 -0.0349 0.0778 0.0555
C5 -0.277 4.810 0.269 0.0030 0.0016 0.0194
C6 0.843 7.393 0.504 0.0146 0.0177 -0.0018
N7 1.730 9.427 0.622 -0.0167 -0.0373 -0.0008
O8 -2.711 0.417 2.702 0.0280 -0.0083 0.0113
C9 -3.130 1.375 5.135 0.0742 0.0594 0.0142
C10 -0.066 -0.697 -0.512 0.1222 -0.0433 -0.0369
C11 2.540 -1.332 -1.491 -0.0984 -0.0184 -0.0490
C12 2.680 -2.479 -3.945 0.0472 0.0258 0.0350
C13 0.581 -2.759 -5.377 -0.0277 -0.0187 -0.0022
N14 0.872 -3.998 -7.828 -0.1781 0.0372 -0.0241
O15 -1.282 -4.215 -9.177 0.0593 0.0010 0.0506
O16 2.785 -4.386 -8.719 0.1155 -0.0289 -0.0343
C17 -1.814 -2.187 -4.476 0.0296 -0.0051 -0.0230
C18 -1.960 -1.162 -2.144 -0.0695 0.0241 0.0464
H19 2.035 -4.493 5.590 -0.0238 0.0255 -0.0363
H20 -1.181 -3.707 4.683 0.0006 0.0019 0.0022
H21 0.832 -4.668 2.364 0.0106 -0.0020 -0.0227
H22 1.321 3.589 3.945 -0.0065 -0.0098 -0.0276
H23 3.079 2.830 1.410 0.0333 -0.0136 -0.0175
H24 -2.256 5.019 1.017 0.0164 -0.0084 -0.0171
H25 -0.116 4.201 -1.714 -0.0114 0.0062 0.0062
H26 -1.701 0.793 6.672 -0.0210 -0.0029 -0.0275
H27 -2.820 3.564 5.085 -0.0150 -0.0348 0.0033
H28 -4.919 0.888 5.644 -0.0504 -0.0098 0.0159
H29 4.094 -1.142 -0.381 0.0435 0.0067 0.0294
H30 4.501 -2.958 -4.869 -0.0127 0.0023 0.0147
H31 -3.384 -2.477 -5.644 -0.0197 -0.0042 -0.0115
H32 -3.794 -0.635 -1.273 0.0062 -0.0080 -0.0170

## N=C(CO)Cc1ccc(N)cc1

Energy above the relaxed shape: 0.0156 hartree

atom x y z Fx Fy Fz
N1 -2.268 -3.713 0.873 0.0011 -0.0125 0.0331
C2 -2.685 -2.997 -1.326 0.0136 0.0267 -0.0352
C3 -4.494 -4.449 -2.941 0.0163 -0.0143 0.0264
O4 -5.507 -6.471 -1.588 -0.0243 -0.0111 -0.0412
C5 -1.437 -0.711 -2.636 -0.0362 0.0326 0.0452
C6 0.289 0.787 -0.898 -0.0133 0.0008 0.0096
C7 -0.704 2.633 0.766 0.0206 0.0102 -0.0051
C8 0.878 4.004 2.376 0.0231 -0.0129 -0.0030
C9 3.530 3.423 2.490 -0.0127 -0.0072 0.0040
N10 5.074 4.636 4.296 -0.0164 -0.0271 -0.0148
C11 4.505 1.454 0.975 -0.0441 0.0162 -0.0058
C12 2.839 0.231 -0.728 0.0253 -0.0128 0.0010
H13 -1.033 -2.593 1.836 0.0004 -0.0002 -0.0037
H14 -3.474 -5.062 -4.601 0.0006 -0.0044 -0.0087
H15 -5.974 -3.226 -3.449 -0.0206 0.0185 -0.0135
H16 -4.746 -6.515 -0.009 0.0204 0.0027 0.0357
H17 -3.023 0.600 -3.231 0.0161 -0.0157 0.0016
H18 -0.431 -1.243 -4.223 0.0175 -0.0152 -0.0358
H19 -2.639 3.236 0.654 -0.0074 -0.0046 -0.0007
H20 0.155 5.499 3.595 -0.0002 -0.0048 -0.0042
H21 6.876 4.648 3.797 0.0155 0.0039 -0.0014
H22 4.422 6.298 4.805 -0.0039 0.0212 0.0068
H23 6.437 0.955 1.057 0.0166 -0.0047 0.0011
H24 3.641 -1.315 -1.912 -0.0081 0.0145 0.0087

## CC(C)/C(=C/[SiH3])C1CC1

Energy above the relaxed shape: 0.2357 hartree

atom x y z Fx Fy Fz
C1 3.712 -1.053 -2.339 0.0955 -0.0669 0.0863
C2 2.598 1.094 -1.014 0.0678 0.0850 -0.0483
C3 1.723 2.999 -3.211 0.1124 -0.3926 -0.0909
C4 0.502 0.556 0.535 -0.0818 -0.0105 -0.0192
C5 0.263 1.372 2.831 0.0336 0.0188 0.0489
Si6 -2.170 1.406 5.161 -0.0346 0.0278 0.0369
C7 -1.912 -0.480 -0.658 0.0556 -0.1098 0.0458
C8 -3.471 -2.689 0.923 -0.0357 0.0823 -0.1951
C9 -1.531 -3.396 -1.485 -0.0443 0.0364 0.0847
H10 4.429 -2.650 -0.562 -0.0191 0.0423 -0.0432
H11 5.571 -1.004 -3.286 -0.0137 0.0196 -0.0009
H12 2.568 -2.272 -3.238 -0.0469 -0.0305 -0.0405
H13 4.259 2.183 0.084 -0.0397 -0.0250 -0.0178
H14 3.125 3.595 -4.270 0.0888 0.0209 -0.0450
H15 0.684 1.797 -4.816 0.0082 0.0267 0.0412
H16 1.017 4.323 -2.823 -0.2033 0.3306 0.1143
H17 1.922 2.324 3.561 0.0082 0.0000 0.0032
H18 -4.681 2.032 4.223 -0.0068 0.0006 -0.0087
H19 -1.805 3.559 7.128 0.0064 -0.0152 -0.0165
H20 -2.683 -0.776 6.772 0.0074 -0.0112 -0.0002
H21 -2.678 0.277 -2.274 -0.0247 0.0314 -0.0223
H22 -3.013 -2.996 2.696 0.0188 -0.0175 0.0806
H23 -5.465 -2.148 0.112 0.0332 -0.0282 0.0356
H24 -0.163 -4.453 -0.362 0.0074 -0.0011 -0.0271
H25 -2.544 -3.880 -3.176 0.0074 -0.0139 -0.0016